# Proton affinities of Fc1ccnc(S)n1, calculated (gas phase, 298.15 K, from a machine-learned potential, ±1.9 kJ/mol)

| ion formed | atom | proton affinity (kJ/mol) |
| --- | --- | --- |
| Fc1cc[nH+]c(S)n1 | N | 876 |
| Fc1ccnc(S)[nH+]1 | N | 848 |
| Fc1ccnc([SH2+])n1 | S | 746 |